Calculated bond dissociation enthalpies (gas phase, 298.15 K, ±0.5 kcal/mol):

COP(OC)OCCC(C)=O

bond	radicals formed	bond dissociation enthalpy (kcal/mol)
C-O	methyl radical ([CH3]) + COP([O])OCCC(C)=O	57.9
O-P	methoxy radical (C[O]) + CO[P]OCCC(C)=O	94.8
O-P	CO[P]OC + CC(=O)CC[O]	97.2
C-O	COP([O])OC + [CH2]CC(C)=O	60.1
C-C	[CH2]OP(OC)OC + [CH2]C(C)=O	84.1
C-C	[CH2]COP(OC)OC + acetyl radical (C[C]=O)	85.7
C-C	COP(OC)OCC[C]=O + methyl radical ([CH3])	85.4
C-H	[CH2]OP(OC)OCCC(C)=O + hydrogen atom ([H])	98.0
C-H	COP(OC)O[CH]CC(C)=O + hydrogen atom ([H])	97.7
C-H	COP(OC)OC[CH]C(C)=O + hydrogen atom ([H])	94.8
C-H	[CH2]C(=O)CCOP(OC)OC + hydrogen atom ([H])	96.4

NCC=CC(=O)OCC(N)=O

bond	radicals formed	bond dissociation enthalpy (kcal/mol)
C-N	amino radical ([NH2]) + [CH2]C=CC(=O)OCC(N)=O	69.3
C-C	[CH2]N + [CH]=CC(=O)OCC(N)=O	96.4
C-C	[CH]=CCN + NC(=O)CO[C]=O	107.0
C-O	NCC=C[C]=O + NC(=O)C[O]	97.3
C-O	NCC=CC([O])=O + [CH2]C(N)=O	84.4
C-C	[CH2]OC(=O)C=CCN + N[C]=O	85.1
C-N	NCC=CC(=O)OC[C]=O + amino radical ([NH2])	100.3
N-H	[NH]CC=CC(=O)OCC(N)=O + hydrogen atom ([H])	99.7
C-H	N[CH]C=CC(=O)OCC(N)=O + hydrogen atom ([H])	72.7
C-H	NC[C]=CC(=O)OCC(N)=O + hydrogen atom ([H])	108.2
C-H	NCC=[C]C(=O)OCC(N)=O + hydrogen atom ([H])	109.1
C-H	NCC=CC(=O)O[CH]C(N)=O + hydrogen atom ([H])	91.9
N-H	[NH]C(=O)COC(=O)C=CCN + hydrogen atom ([H])	113.7